A relaxed molecule, calculated positions (pm). Atoms in the order of the SMILES, hydrogens last

COC(=S)CCc1ccccc1

| atom | x (pm) | y (pm) | z (pm) |
| --- | --- | --- | --- |
| C1 | 51.0 | -294.5 | -27.5 |
| O2 | -47.6 | -202.6 | 20.2 |
| C3 | -130.0 | -148.3 | -68.6 |
| S4 | -132.1 | -181.6 | -228.4 |
| C5 | -218.5 | -46.2 | -2.9 |
| C6 | -172.2 | 96.4 | -37.6 |
| C7 | -29.5 | 121.5 | 2.6 |
| C8 | 3.1 | 148.4 | 135.6 |
| C9 | 135.3 | 166.6 | 174.2 |
| C10 | 237.3 | 157.6 | 79.9 |
| C11 | 206.0 | 131.0 | -52.9 |
| C12 | 73.4 | 113.1 | -91.2 |
| H13 | 2.9 | -379.8 | -74.8 |
| H14 | 115.5 | -245.1 | -99.8 |
| H15 | 106.6 | -324.5 | 60.6 |
| H16 | -215.2 | -61.2 | 105.0 |
| H17 | -320.5 | -60.4 | -38.1 |
| H18 | -183.7 | 111.0 | -145.0 |
| H19 | -238.3 | 166.8 | 13.0 |
| H20 | -75.9 | 155.4 | 209.4 |
| H21 | 158.8 | 187.8 | 277.5 |
| H22 | 340.2 | 171.7 | 109.8 |
| H23 | 284.6 | 124.6 | -126.8 |
| H24 | 49.1 | 92.3 | -194.5 |

Bonds of each atom but hydrogen, with their lengths:
C1: O2 143.0, H13 108.8, H14 108.8, H15 108.4
O2: C1 143.0, C3 132.8
C3: O2 132.8, S4 163.2, C5 150.2
S4: C3 163.2
C5: C3 150.2, C6 153.9, H16 109.0, H17 108.8
C6: C5 153.9, C7 150.4, H18 109.0, H19 109.0
C7: C6 150.4, C8 139.6, C12 139.5
C8: C7 139.6, C9 138.9, H20 108.3
C9: C8 138.9, C10 139.2, H21 108.0
C10: C9 139.2, C11 139.0, H22 108.1
C11: C10 139.0, C12 139.2, H23 108.1
C12: C7 139.5, C11 139.2, H24 108.1

Double bond: C3=S4
Aromatic bonds: C7:C8, C7:C12, C8:C9, C9:C10, C10:C11, C11:C12

Angles: C1–O2–C3 118°, O2–C3–S4 125°, O2–C3–C5 111°, S4–C3–C5 124°, C3–C5–C6 111°, C5–C6–C7 112°, C6–C7–C8 121°, C6–C7–C12 121°, C8–C7–C12 119°, C7–C8–C9 121°, C8–C9–C10 120°, C9–C10–C11 120°, C10–C11–C12 120°, C7–C12–C11 121°